Calculated positions (Å) and forces (eV/Å, ±0.009), a distorted molecule. Atoms in the order of the SMILES, hydrogens last

C=C/C=C(/C(=O)C#N)C(C)C

Energy above the relaxed shape: 0.967 eV

22
positions, forces
C -2.454 -2.435 0.687 2.417 -4.536 0.697
C -1.848 -1.325 0.430 3.156 2.921 -0.985
C -0.314 -1.280 0.396 -0.881 -1.433 -0.172
C 0.475 -0.232 0.056 -3.076 0.757 0.134
C 1.898 -0.382 0.012 -1.541 -3.327 1.183
O 2.668 0.462 -0.196 3.053 3.165 -0.928
C 2.415 -1.763 0.334 -0.846 1.957 -0.566
N 2.841 -2.802 0.528 0.807 -1.902 0.413
C -0.163 1.144 -0.254 3.319 0.301 -1.489
C 0.248 1.578 -1.707 0.455 1.034 0.992
C 0.345 2.218 0.710 -2.588 -1.364 2.328
H -1.866 -3.441 0.845 -1.001 2.224 -0.097
H -3.460 -2.569 0.681 -2.808 -0.064 -0.038
H -2.407 -0.423 0.120 0.401 -0.595 0.510
H 0.180 -2.289 0.577 -0.755 1.340 -0.086
H -1.207 1.101 -0.265 -1.433 -0.290 0.422
H -0.251 2.543 -1.934 0.444 -0.423 0.196
H -0.103 0.892 -2.447 0.018 -0.658 -0.473
H 1.362 1.714 -1.744 -1.171 -0.142 -0.220
H 0.029 1.874 1.759 0.478 0.594 -1.196
H -0.148 3.168 0.568 -0.035 0.267 -0.312
H 1.382 2.323 0.743 1.585 0.174 -0.311